**Computed conformers (isolated molecules, atoms numbered as in the SMILES, hydrogens last, from a machine-learned potential, ±0.4 kJ/mol)**

CC(C)(C)c1ccc2nc(C(=O)O)[nH]c2c1

conformer	shape	ΔE (kJ/mol)
1	C1-C2-C5-C6 180°; N9-C10-C11-O12 180°; C10-C11-O13-H28 0°; hydrogen bond O13-H···N9 2.15 Å	0.00
2	C1-C2-C5-C6 -120°; N9-C10-C11-O12 -180°; C10-C11-O13-H28 0°; hydrogen bond O13-H···N9 2.14 Å	2.82
3	C1-C2-C5-C6 -180°; N9-C10-C11-O12 180°; C10-C11-O13-H28 180°	11.63
4	C1-C2-C5-C6 -180°; N9-C10-C11-O12 0°; C10-C11-O13-H28 -180°	20.24

Cc1ccc(/C=C/C=N/[C@H]2CO2)cc1

conformer	shape	ΔE (kJ/mol)
1	C4-C5-C6-C7 178°; C6-C7-C8-N9 179°; C8-N9-C10-C11 -78°	0.00
2	C4-C5-C6-C7 -3°; C6-C7-C8-N9 -180°; C8-N9-C10-C11 -77°	0.05
3	C4-C5-C6-C7 176°; C6-C7-C8-N9 -180°; C8-N9-C10-C11 152°	5.90
4	C4-C5-C6-C7 -177°; C6-C7-C8-N9 -3°; C8-N9-C10-C11 -78°	11.36